Relaxed molecules: calculated positions (Å); atoms in the order of the SMILES, hydrogens last

atom x y z
C1 2.460 -0.715 -1.831
C2 1.785 0.299 -0.920
C3 0.296 -0.005 -0.713
C4 -0.452 1.100 0.008
C5 -1.791 1.335 -0.309
C6 -2.521 2.317 0.347
C7 -1.921 3.084 1.339
C8 -0.588 2.860 1.664
C9 0.141 1.875 1.004
C10 0.086 -1.331 -0.033
C11 -0.571 -2.428 -0.514
C12 -0.569 -3.527 0.391
C13 0.094 -3.242 1.547
S14 0.712 -1.643 1.543
H15 3.508 -0.462 -1.986
H16 1.973 -0.744 -2.806
H17 2.412 -1.716 -1.404
H18 2.293 0.311 0.046
H19 1.876 1.304 -1.337
H20 -0.157 -0.107 -1.703
H21 -2.264 0.735 -1.077
H22 -3.557 2.483 0.085
H23 -2.485 3.851 1.852
H24 -0.112 3.452 2.433
H25 1.176 1.719 1.270
H26 -1.037 -2.446 -1.489
H27 -1.037 -4.479 0.191
H28 0.251 -3.879 2.401

SMILES: CC[C@H](c1ccccc1)c1cccs1


atom x y z
N1 -1.977 -3.562 0.964
C2 -1.566 -3.668 -0.111
C3 -1.034 -3.769 -1.468
C4 -0.305 -2.529 -1.909
C5 -0.138 -1.428 -1.165
C6 0.575 -0.260 -1.640
C7 0.780 0.873 -0.938
C8 0.326 1.131 0.411
C9 0.586 2.295 1.009
O10 0.142 2.515 2.300
C11 0.445 3.722 2.819
F12 -0.040 3.773 4.040
F13 -0.079 4.721 2.106
F14 1.762 3.931 2.869
H15 -0.371 -4.634 -1.512
H16 -1.864 -3.980 -2.145
H17 0.103 -2.568 -2.912
H18 -0.553 -1.410 -0.163
H19 0.973 -0.315 -2.646
H20 1.333 1.672 -1.417
H21 -0.231 0.384 0.959
H22 1.132 3.105 0.549

SMILES: N#CC/C=C/C=C\C=C\OC(F)(F)F


atom x y z
O1 2.485 0.490 5.525
C2 2.486 0.913 4.395
C3 1.255 1.454 3.708
C4 1.153 0.878 2.304
O5 2.081 1.067 1.527
C6 -0.046 0.114 2.002
C7 -0.349 -0.376 0.779
O8 -1.485 -1.085 0.664
C9 0.494 -0.217 -0.462
C10 -0.298 -0.391 -1.731
C11 -0.375 -1.633 -2.364
C12 -1.144 -1.796 -3.515
C13 -1.843 -0.718 -4.043
C14 -1.772 0.523 -3.418
C15 -1.008 0.685 -2.269
H16 3.402 0.925 3.783
H17 0.381 1.264 4.324
H18 1.396 2.531 3.594
H19 -0.751 -0.069 2.801
H20 -1.630 -1.301 -0.265
H21 1.299 -0.953 -0.412
H22 0.982 0.753 -0.424
H23 0.177 -2.471 -1.960
H24 -1.190 -2.762 -3.998
H25 -2.437 -0.843 -4.936
H26 -2.311 1.367 -3.827
H27 -0.954 1.650 -1.785

SMILES: O=CCC(=O)/C=C(/O)Cc1ccccc1